# Conformers of N[C@@H]1SCOCC[C@@H]1CSc1ncc2ccccc2n1 (computed, isolated molecules, atoms numbered as in the SMILES, hydrogens last, from a machine-learned potential, ±0.004 eV)

conformer: shape | relative energy (eV)
1: H21-N1-C2-S3 58°; C7-C8-C9-S10 163°; C8-C9-S10-C11 -76°; C9-S10-C11-N12 178°; hydrogen bond N1-H···O5 2.24 Å | 0.000
2: H21-N1-C2-S3 -60°; C7-C8-C9-S10 65°; C8-C9-S10-C11 -99°; C9-S10-C11-N12 178°; hydrogen bond N1-H···O5 2.26 Å | 0.072
3: H21-N1-C2-S3 -64°; C7-C8-C9-S10 168°; C8-C9-S10-C11 -179°; C9-S10-C11-N12 -178°; hydrogen bond N1-H···O5 2.24 Å | 0.096
4: H21-N1-C2-S3 -62°; C7-C8-C9-S10 64°; C8-C9-S10-C11 178°; C9-S10-C11-N12 -3°; hydrogen bond N1-H···O5 2.24 Å | 0.159
5: H21-N1-C2-S3 -64°; C7-C8-C9-S10 58°; C8-C9-S10-C11 -98°; C9-S10-C11-N12 179° | 0.211